# Reaction enthalpies from bond strengths (computed, isolated molecules, 298.15 K, bond dissociation enthalpies in kJ/mol, from a machine-learned potential, ±2 kJ/mol)

CC(C)(C)CC(=O)C=CCF + S (hydrogen sulfide) -> FCS + C=CC(=O)CC(C)(C)C; broken C-C in CC(C)(C)CC(=O)C=CCF 428.6, S-H in S (hydrogen sulfide) 380.5; formed C-S in FCS 317.3, C-H in C=CC(=O)CC(C)(C)C 461.5; ΔH 809.1 - 778.8 = 30.3 kJ/mol